# Conformers (calculated, isolated molecules, atoms numbered as in the SMILES, hydrogens last, ±0.4 kJ/mol)

## NC[C@H]1NC[C@H]2S[C@@H](O)S[C@H]12

{"conformer": "1", "shape": "H12-N1-C2-C3 -84°; N1-C2-C3-N4 -59°; S7-C8-O9-H22 56°", "relative_energy_kj_per_mol": 0.0}
{"conformer": "2", "shape": "H12-N1-C2-C3 62°; N1-C2-C3-N4 60°; S7-C8-O9-H22 57°", "relative_energy_kj_per_mol": 2.2}
{"conformer": "3", "shape": "H12-N1-C2-C3 -69°; N1-C2-C3-N4 60°; S7-C8-O9-H22 -178°", "relative_energy_kj_per_mol": 7.2}
{"conformer": "4", "shape": "H12-N1-C2-C3 -62°; N1-C2-C3-N4 -66°; S7-C8-O9-H22 59°", "relative_energy_kj_per_mol": 10.2}
{"conformer": "5", "shape": "H12-N1-C2-C3 -61°; N1-C2-C3-N4 177°; S7-C8-O9-H22 -175°", "relative_energy_kj_per_mol": 12.5}

## NC[C@H]1NC[C@H]2S[C@@H](O)S[C@@H]12

{"conformer": "1", "shape": "H12-N1-C2-C3 -164°; N1-C2-C3-N4 64°; S7-C8-O9-H22 57°; hydrogen bond O9-H···N4 1.92 Å", "relative_energy_kj_per_mol": 0.0}
{"conformer": "2", "shape": "H12-N1-C2-C3 152°; N1-C2-C3-N4 59°; S7-C8-O9-H22 54°; hydrogen bond O9-H···N4 1.94 Å", "relative_energy_kj_per_mol": 5.1}
{"conformer": "3", "shape": "H12-N1-C2-C3 69°; N1-C2-C3-N4 -180°; S7-C8-O9-H22 56°; hydrogen bond O9-H···N4 1.94 Å", "relative_energy_kj_per_mol": 6.4}
{"conformer": "4", "shape": "H12-N1-C2-C3 -79°; N1-C2-C3-N4 179°; S7-C8-O9-H22 60°; hydrogen bond O9-H···N4 1.95 Å", "relative_energy_kj_per_mol": 7.1}

## NC[C@H]1NCC[C@H]1/C=N/O

{"conformer": "1", "shape": "H11-N1-C2-C3 73°; N1-C2-C3-N4 -179°; C6-C7-C8-N9 -132°; C8-N9-O10-H23 -178°", "relative_energy_kj_per_mol": 0.0}
{"conformer": "2", "shape": "H11-N1-C2-C3 75°; N1-C2-C3-N4 66°; C6-C7-C8-N9 -124°; C8-N9-O10-H23 -179°", "relative_energy_kj_per_mol": 0.4}
{"conformer": "3", "shape": "H11-N1-C2-C3 -80°; N1-C2-C3-N4 60°; C6-C7-C8-N9 -125°; C8-N9-O10-H23 -179°", "relative_energy_kj_per_mol": 2.1}
{"conformer": "4", "shape": "H11-N1-C2-C3 -75°; N1-C2-C3-N4 -54°; C6-C7-C8-N9 14°; C8-N9-O10-H23 177°; hydrogen bond N4-H···N1 2.26 Å", "relative_energy_kj_per_mol": 2.2}
{"conformer": "5", "shape": "H11-N1-C2-C3 -169°; N1-C2-C3-N4 178°; C6-C7-C8-N9 -134°; C8-N9-O10-H23 -177°", "relative_energy_kj_per_mol": 3.8}